Bonds broken and formed (calculated, gas phase, 298.15 K, bond dissociation enthalpies in kJ/mol, from a machine-learned potential, ±3 kJ/mol)

O=C(NCC1CC1)c1cccc(CO)c1 + OO → O=C(NCC1CC1)c1cccc(O)c1 + OCO
Broken: C-C in O=C(NCC1CC1)c1cccc(CO)c1 415.8, O-O in OO 209.5
Formed: C-O in O=C(NCC1CC1)c1cccc(O)c1 469.4, C-O in OCO 412.8
ΔH = 625.3 - 882.2 = -256.9 kJ/mol

O=C(NCC1CC1)c1cccc(O)c1 + C → CCC1CC1 + NC(=O)c1cccc(O)c1
Broken: C-N in O=C(NCC1CC1)c1cccc(O)c1 386.5, C-H in C 438.0
Formed: C-C in CCC1CC1 362.8, N-H in NC(=O)c1cccc(O)c1 463.3
ΔH = 824.5 - 826.1 = -1.6 kJ/mol

O=C(NCCO)c1cccc(CO)c1 + BrBr → OCBr + O=C(NCCO)c1cccc(Br)c1
Broken: C-C in O=C(NCCO)c1cccc(CO)c1 416.3, Br-Br in BrBr 192.5
Formed: C-Br in OCBr 287.5, C-Br in O=C(NCCO)c1cccc(Br)c1 341.9
ΔH = 608.8 - 629.4 = -20.6 kJ/mol